Conformers (computed, isolated molecules, atoms numbered as in the SMILES, hydrogens last, ±0.1 kcal/mol):

COC(=O)c1cc2ccccc2cc1[Si](C)(C)C:

conformer: shape | energy above the lowest (kcal/mol)
1: C1-O2-C3-O4 -1°; O2-C3-C5-C6 0°; C13-C14-Si15-C16 116° | 0.00
2: C1-O2-C3-O4 -3°; O2-C3-C5-C6 154°; C13-C14-Si15-C16 12° | 1.78

COC(=O)c1cc2n[nH]nc2cc1S(N)(=O)=O:

1: C1-O2-C3-O4 2°; O2-C3-C5-C6 -47°; C12-C13-S14-N15 -111°; C13-S14-N15-H24 73°; hydrogen bond N15-H···O4 2.00 Å | 0.00
2: C1-O2-C3-O4 -1°; O2-C3-C5-C6 42°; C12-C13-S14-N15 108°; C13-S14-N15-H24 -146°; hydrogen bond N15-H···O4 2.08 Å | 1.30
3: C1-O2-C3-O4 8°; O2-C3-C5-C6 -131°; C12-C13-S14-N15 102°; C13-S14-N15-H24 88° | 3.69

COC(=O)c1cc2nn[nH]c2c(F)n1:

1: C1-O2-C3-O4 0°; O2-C3-C5-C6 180° | 0.00
2: C1-O2-C3-O4 0°; O2-C3-C5-C6 2° | 0.93

COC(=O)c1cc2nn[nH]c2cc1N(C)C:

1: C1-O2-C3-O4 3°; O2-C3-C5-C6 33°; C12-C13-N14-C15 11° | 0.00
2: C1-O2-C3-O4 2°; O2-C3-C5-C6 -138°; C12-C13-N14-C15 -126° | 0.33
3: C1-O2-C3-O4 3°; O2-C3-C5-C6 -90°; C12-C13-N14-C15 -104° | 1.38
4: C1-O2-C3-O4 2°; O2-C3-C5-C6 -129°; C12-C13-N14-C15 75° | 2.98

COC(=O)c1cc2nnnc(N(C)C)c2c(N)c1Cl:

1: C1-O2-C3-O4 -2°; O2-C3-C5-C6 -35°; N10-C11-N12-C13 12°; C15-C16-N17-H30 17° | 0.00
2: C1-O2-C3-O4 1°; O2-C3-C5-C6 41°; N10-C11-N12-C13 -115°; C15-C16-N17-H30 161° | 0.31
3: C1-O2-C3-O4 -3°; O2-C3-C5-C6 130°; N10-C11-N12-C13 -116°; C15-C16-N17-H30 17° | 0.47
4: C1-O2-C3-O4 3°; O2-C3-C5-C6 -123°; N10-C11-N12-C13 -114°; C15-C16-N17-H30 18° | 0.85

COC(=O)c1cc2ocnc2cc1F:

1: C1-O2-C3-O4 0°; O2-C3-C5-C6 -178° | 0.00
2: C1-O2-C3-O4 -1°; O2-C3-C5-C6 -21° | 0.83
3: C1-O2-C3-O4 -169°; O2-C3-C5-C6 -122° | 8.21